Computed proton affinities (isolated molecules, 298.15 K, from a machine-learned potential, ±2 kJ/mol)

CC(=O)NC1CCN(F)C1:

ion formed	atom	proton affinity (kJ/mol)
CC(=O)NC1CC[NH+](F)C1	N	927
CC(=[OH+])NC1CCN(F)C1	O	903

O=C(O)CP:

ion formed	atom	proton affinity (kJ/mol)
O=C(O)C[PH3+]	P	843
OC(=[OH+])CP	O	801

C1CC2CC2CS1:

ion formed	atom	proton affinity (kJ/mol)
C1CC2CC2C[SH+]1	S	856

CC(=O)N=CBr:

ion formed	atom	proton affinity (kJ/mol)
CC(=O)[NH+]=CBr	N	844
CC(=[OH+])N=CBr	O	819

NC(=O)c1ccncc1Cc1ccccc1:

ion formed	atom	proton affinity (kJ/mol)
NC(=O)c1cc[nH+]cc1Cc1ccccc1	N	941
NC(=[OH+])c1ccncc1Cc1ccccc1	O	895

COC(=O)c1csc(C(C)C)n1:

ion formed	atom	proton affinity (kJ/mol)
COC(=O)c1csc(C(C)C)[nH+]1	N	941
COC(=[OH+])c1csc(C(C)C)n1	O	890
C[OH+]C(=O)c1csc(C(C)C)n1	O	814

O=C(O)c1ccc2cc(-c3ccccc3)oc2c1:

ion formed	atom	proton affinity (kJ/mol)
OC(=[OH+])c1ccc2cc(-c3ccccc3)oc2c1	O	862

OOc1ccccc1:

ion formed	atom	proton affinity (kJ/mol)
O[OH+]c1ccccc1	O	734